Reaction enthalpies from bond strengths (calculated, gas phase, 298.15 K, bond dissociation enthalpies in kJ/mol, from a machine-learned potential, ±2 kJ/mol)

C[Si](C)(C)C=Cc1ccccc1 + water (O) -> C[Si](C)(C)C=CO + benzene (c1ccccc1): ΔH 45.7 kJ/mol
  broken: C-C in C[Si](C)(C)C=Cc1ccccc1 475.1, O-H in water (O) 496.4
  formed: C-O in C[Si](C)(C)C=CO 454.8, C-H in benzene (c1ccccc1) 471.0